Computed bond strengths (gas phase, 298.15 K, machine-learned potential, ±3 kJ/mol)

**CC(=O)Oc1ccc(C(C)C)cc1C(C)=O**

| bond | radicals formed | bond dissociation enthalpy (kJ/mol) |
| --- | --- | --- |
| C-H | CC(=O)Oc1[c]cc(C(C)C)cc1C(C)=O + hydrogen atom ([H]) | 479 |
| C-H | CC(=O)Oc1c[c]c(C(C)C)cc1C(C)=O + hydrogen atom ([H]) | 470 |
| C-H | CC(=O)Oc1ccc(C(C)C)[c]c1C(C)=O + hydrogen atom ([H]) | 462 |
| C-C | CC(=O)Oc1cc[c]cc1C(C)=O + isopropyl radical (C[CH]C) | 426 |
| C-H | [CH2]C(C)c1ccc(OC(C)=O)c(C(C)=O)c1 + hydrogen atom ([H]) | 424 |
| C-H | [CH2]C(=O)Oc1ccc(C(C)C)cc1C(C)=O + hydrogen atom ([H]) | 414 |
| C-O | CC([O])=O + CC(=O)c1[c]ccc(C(C)C)c1 | 409 |
| C-C | CC(=O)Oc1[c]cc(C(C)C)cc1 + acetyl radical (C[C]=O) | 408 |
| C-H | [CH2]C(=O)c1cc(C(C)C)ccc1OC(C)=O + hydrogen atom ([H]) | 402 |
| C-C | methyl radical ([CH3]) + CC(=O)c1cc(C(C)C)ccc1O[C]=O | 395 |
| C-H | C[C](C)c1ccc(OC(C)=O)c(C(C)=O)c1 + hydrogen atom ([H]) | 363 |
| C-C | CC(=O)Oc1ccc(C(C)C)cc1[C]=O + methyl radical ([CH3]) | 351 |
| C-C | C[CH]c1ccc(OC(C)=O)c(C(C)=O)c1 + methyl radical ([CH3]) | 321 |
| C-O | acetyl radical (C[C]=O) + CC(=O)c1cc(C(C)C)ccc1[O] | 312 |

**CC(=O)Oc1ccc(C(C)C)cc1CO**

| bond | radicals formed | bond dissociation enthalpy (kJ/mol) |
| --- | --- | --- |
| C-H | CC(=O)Oc1[c]cc(C(C)C)cc1CO + hydrogen atom ([H]) | 478 |
| C-H | CC(=O)Oc1ccc(C(C)C)[c]c1CO + hydrogen atom ([H]) | 471 |
| C-H | CC(=O)Oc1c[c]c(C(C)C)cc1CO + hydrogen atom ([H]) | 471 |
| O-H | CC(=O)Oc1ccc(C(C)C)cc1C[O] + hydrogen atom ([H]) | 447 |
| C-O | CC([O])=O + CC(C)c1cc[c]c(CO)c1 | 431 |
| C-C | CC(=O)Oc1[c]cc(C(C)C)cc1 + [CH2]O | 431 |
| C-H | [CH2]C(C)c1ccc(OC(C)=O)c(CO)c1 + hydrogen atom ([H]) | 425 |
| C-C | CC(=O)Oc1cc[c]cc1CO + isopropyl radical (C[CH]C) | 425 |
| C-H | [CH2]C(=O)Oc1ccc(C(C)C)cc1CO + hydrogen atom ([H]) | 412 |
| C-C | methyl radical ([CH3]) + CC(C)c1ccc(O[C]=O)c(CO)c1 | 403 |
| C-H | C[C](C)c1ccc(OC(C)=O)c(CO)c1 + hydrogen atom ([H]) | 365 |
| C-H | CC(=O)Oc1ccc(C(C)C)cc1[CH]O + hydrogen atom ([H]) | 360 |
| C-O | [CH2]c1cc(C(C)C)ccc1OC(C)=O + hydroxyl radical ([OH]) | 351 |
| C-C | C[CH]c1ccc(OC(C)=O)c(CO)c1 + methyl radical ([CH3]) | 322 |
| C-O | acetyl radical (C[C]=O) + CC(C)c1ccc([O])c(CO)c1 | 311 |

**CC(=O)Oc1ccc(C(F)(F)F)c(CN)c1**

| bond | radicals formed | bond dissociation enthalpy (kJ/mol) |
| --- | --- | --- |
| C-F | CC(=O)Oc1ccc([C](F)F)c(CN)c1 + fluorine atom ([F]) | 504 |
| C-H | CC(=O)Oc1[c]cc(C(F)(F)F)c(CN)c1 + hydrogen atom ([H]) | 484 |
| C-H | CC(=O)Oc1c[c]c(C(F)(F)F)c(CN)c1 + hydrogen atom ([H]) | 477 |
| C-H | CC(=O)Oc1[c]c(CN)c(C(F)(F)F)cc1 + hydrogen atom ([H]) | 475 |
| C-C | CC(=O)Oc1cc[c]c(CN)c1 + F[C](F)F | 461 |
| N-H | CC(=O)Oc1ccc(C(F)(F)F)c(C[NH])c1 + hydrogen atom ([H]) | 424 |
| C-O | CC([O])=O + NCc1c[c]ccc1C(F)(F)F | 420 |
| C-H | [CH2]C(=O)Oc1ccc(C(F)(F)F)c(CN)c1 + hydrogen atom ([H]) | 412 |
| C-C | CC(=O)Oc1c[c]c(C(F)(F)F)cc1 + [CH2]N | 404 |
| C-C | methyl radical ([CH3]) + NCc1cc(O[C]=O)ccc1C(F)(F)F | 393 |
| C-H | CC(=O)Oc1ccc(C(F)(F)F)c([CH]N)c1 + hydrogen atom ([H]) | 334 |
| C-O | acetyl radical (C[C]=O) + NCc1cc([O])ccc1C(F)(F)F | 329 |
| C-N | [CH2]c1cc(OC(C)=O)ccc1C(F)(F)F + amino radical ([NH2]) | 310 |

**CC(=O)Oc1ccc(C(F)(F)F)cc1S**

| bond | radicals formed | bond dissociation enthalpy (kJ/mol) |
| --- | --- | --- |
| C-F | CC(=O)Oc1ccc([C](F)F)cc1S + fluorine atom ([F]) | 500 |
| C-H | CC(=O)Oc1c[c]c(C(F)(F)F)cc1S + hydrogen atom ([H]) | 479 |
| C-H | CC(=O)Oc1ccc(C(F)(F)F)[c]c1S + hydrogen atom ([H]) | 478 |
| C-H | CC(=O)Oc1[c]cc(C(F)(F)F)cc1S + hydrogen atom ([H]) | 477 |
| C-C | CC(=O)Oc1cc[c]cc1S + F[C](F)F | 461 |
| C-O | CC([O])=O + FC(F)(F)c1cc[c]c(S)c1 | 420 |
| C-H | [CH2]C(=O)Oc1ccc(C(F)(F)F)cc1S + hydrogen atom ([H]) | 412 |
| C-C | methyl radical ([CH3]) + O=[C]Oc1ccc(C(F)(F)F)cc1S | 394 |
| C-S | CC(=O)Oc1[c]cc(C(F)(F)F)cc1 + sulfanyl radical ([SH]) | 371 |
| S-H | CC(=O)Oc1ccc(C(F)(F)F)cc1[S] + hydrogen atom ([H]) | 340 |
| C-O | acetyl radical (C[C]=O) + [O]c1ccc(C(F)(F)F)cc1S | 295 |

**CC(=O)Oc1ccc(CO)c(OC(C)=O)c1**

| bond | radicals formed | bond dissociation enthalpy (kJ/mol) |
| --- | --- | --- |
| C-H | CC(=O)Oc1[c]c(OC(C)=O)c(CO)cc1 + hydrogen atom ([H]) | 481 |
| C-H | CC(=O)Oc1[c]cc(CO)c(OC(C)=O)c1 + hydrogen atom ([H]) | 478 |
| C-H | CC(=O)Oc1c[c]c(CO)c(OC(C)=O)c1 + hydrogen atom ([H]) | 475 |
| O-H | CC(=O)Oc1ccc(C[O])c(OC(C)=O)c1 + hydrogen atom ([H]) | 448 |
| C-C | CC(=O)Oc1[c]ccc(OC(C)=O)c1 + [CH2]O | 432 |
| C-O | CC(=O)Oc1c[c]c(CO)cc1 + CC([O])=O | 429 |
| C-O | CC([O])=O + CC(=O)Oc1c[c]ccc1CO | 418 |
| C-H | [CH2]C(=O)Oc1cc(OC(C)=O)ccc1CO + hydrogen atom ([H]) | 412 |
| C-H | [CH2]C(=O)Oc1ccc(CO)c(OC(C)=O)c1 + hydrogen atom ([H]) | 412 |
| C-C | CC(=O)Oc1ccc(CO)c(O[C]=O)c1 + methyl radical ([CH3]) | 402 |
| C-C | methyl radical ([CH3]) + CC(=O)Oc1cc(O[C]=O)ccc1CO | 395 |
| C-H | CC(=O)Oc1ccc([CH]O)c(OC(C)=O)c1 + hydrogen atom ([H]) | 360 |
| C-O | [CH2]c1ccc(OC(C)=O)cc1OC(C)=O + hydroxyl radical ([OH]) | 351 |
| C-O | CC(=O)Oc1ccc(CO)c([O])c1 + acetyl radical (C[C]=O) | 318 |
| C-O | acetyl radical (C[C]=O) + CC(=O)Oc1cc([O])ccc1CO | 317 |

**CC(=O)Oc1ccc(Cl)cc1S(C)(=O)=O**

| bond | radicals formed | bond dissociation enthalpy (kJ/mol) |
| --- | --- | --- |
| C-H | CC(=O)Oc1ccc(Cl)[c]c1S(C)(=O)=O + hydrogen atom ([H]) | 484 |
| C-H | CC(=O)Oc1[c]cc(Cl)cc1S(C)(=O)=O + hydrogen atom ([H]) | 482 |
| C-H | CC(=O)Oc1c[c]c(Cl)cc1S(C)(=O)=O + hydrogen atom ([H]) | 481 |
| C-H | [CH2]S(=O)(=O)c1cc(Cl)ccc1OC(C)=O + hydrogen atom ([H]) | 436 |
| C-O | CC([O])=O + CS(=O)(=O)c1[c]ccc(Cl)c1 | 426 |
| C-H | [CH2]C(=O)Oc1ccc(Cl)cc1S(C)(=O)=O + hydrogen atom ([H]) | 417 |
| C-C | methyl radical ([CH3]) + CS(=O)(=O)c1cc(Cl)ccc1O[C]=O | 405 |
| C-Cl | CC(=O)Oc1cc[c]cc1S(C)(=O)=O + chlorine atom ([Cl]) | 404 |
| C-S | CC(=O)Oc1[c]cc(Cl)cc1 + C[S](=O)=O | 347 |
| C-O | acetyl radical (C[C]=O) + CS(=O)(=O)c1cc(Cl)ccc1[O] | 323 |
| C-S | CC(=O)Oc1ccc(Cl)cc1[S](=O)=O + methyl radical ([CH3]) | 308 |